## Computed bonds broken and formed (isolated molecules, 298.15 K, bond dissociation enthalpies in kJ/mol, from a machine-learned potential, ±1.8 kJ/mol)

NCCC=CBr + hydrogen sulfide, S → NCCS + C=CBr; broken C-C in NCCC=CBr 424, S-H in hydrogen sulfide, S 380; formed C-S in NCCS 317, C-H in C=CBr 461; ΔH 804 - 778 = 26 kJ/mol

NCCC=CF + methane, C → CC=CF + ethylamine, CCN; broken C-C in NCCC=CF 440, C-H in methane, C 438; formed C-C in CC=CF 441, C-H in ethylamine, CCN 426; ΔH 878 - 867 = 11 kJ/mol

O=C(O)C=CCC1CC1 + hydrogen peroxide, OO → O=C(O)O + OC=CCC1CC1; broken C-C in O=C(O)C=CCC1CC1 443, O-O in hydrogen peroxide, OO 210; formed C-O in O=C(O)O 465, C-O in OC=CCC1CC1 457; ΔH 653 - 922 = -269 kJ/mol